Conformers (calculated, isolated molecules, atoms numbered as in the SMILES, hydrogens last, machine-learned potential, ±0.1 kcal/mol)

C1CC[C@H]2CCCNC[C@H]2CC1:

conformer: shape, ΔE (kcal/mol)
1: differs in other angles, 0.00
2: differs in other angles, 1.79
3: differs in other angles, 1.86
4: differs in other angles, 2.93
5: differs in other angles, 5.37

C1CC[C@H]2CCCNC[C@@H]2CC1:

1: differs in other angles, 0.00
2: differs in other angles, 1.51
3: differs in other angles, 1.79
4: differs in other angles, 2.27
5: differs in other angles, 2.82

C1CC[C@H]2CCCO[C@]23SC[C@H]3NC1:

1: differs in other angles, 0.00
2: C3 on C4 axial; S10 on C9 axial; C12 on C9 equatorial, 0.60
3: hydrogen bond N13-H···O8 2.15 Å, 2.38
4: differs in other angles, 2.56
5: differs in other angles, 5.64